Bonds broken and formed, calculated (isolated molecules, 298.15 K, bond dissociation enthalpies in kcal/mol, from a machine-learned potential, ±0.5 kcal/mol):

CN(C)c1cnccc1F + S -> Fc1ccncc1S + CNC: ΔH 0.5 kcal/mol
  broken: C-N in CN(C)c1cnccc1F 93.2, S-H in S 90.9
  formed: C-S in Fc1ccncc1S 89.8, N-H in CNC 93.8

CC#CC=CC=C=O + S -> CC#CS + C=CC=C=O: ΔH 12.2 kcal/mol
  broken: C-C in CC#CC=CC=C=O 140.9, S-H in S 90.9
  formed: C-S in CC#CS 107.3, C-H in C=CC=C=O 112.3